Computed enthalpies of isomers of C8H13NO (isolated molecules, 298.15 K, ±0.5 kcal/mol):

isomer,ΔH relative to the lowest isomer listed (kcal/mol)
CC#CC[C@@H](N=O)C(C)C,67.0
N#CC[C@@H](CO)CC1CC1,8.6
C=CC[C@@H](CC1CC1)N=O,67.2
C#CC[C@@H](CN)CC(C)=O,21.4
C=CCC[C@@H](CC#N)OC,11.3
C=C[C@@H](CC1CCC1)N=O,65.6
CC#C[C@@H](CN)C[C@H]1CO1,47.2
C=C(C)[C@@H](CO)CCC#N,0.0